## Conformers (computed, isolated molecules, atoms numbered as in the SMILES, hydrogens last, ±0.4 kJ/mol)

### CC(=O)CC#CCCl

conformer: shape, ΔE (kJ/mol)
1: C1-C2-C4-C5 40°, 0.0
2: C1-C2-C4-C5 -38°, 1.3
3: C1-C2-C4-C5 179°, 4.6

### CC(=O)CC#CCO

1: C1-C2-C4-C5 -38°; C6-C7-O8-H16 -53°, 0.0
2: C1-C2-C4-C5 51°; C6-C7-O8-H16 54°, 0.5
3: C1-C2-C4-C5 46°; C6-C7-O8-H16 -53°, 0.7
4: C1-C2-C4-C5 -39°; C6-C7-O8-H16 51°, 1.4
5: C1-C2-C4-C5 178°; C6-C7-O8-H16 47°, 3.1

### CC(=O)CC#CCc1ccc(N)cc1

1: C1-C2-C4-C5 33°; C6-C7-C8-C9 -103°; C10-C11-N12-H24 157°, 0.0
2: C1-C2-C4-C5 -33°; C6-C7-C8-C9 92°; C10-C11-N12-H24 -156°, 0.2
3: C1-C2-C4-C5 -35°; C6-C7-C8-C9 88°; C10-C11-N12-H24 156°, 0.3
4: C1-C2-C4-C5 -33°; C6-C7-C8-C9 66°; C10-C11-N12-H24 -156°, 2.6
5: C1-C2-C4-C5 43°; C6-C7-C8-C9 94°; C10-C11-N12-H24 27°, 2.8

### CC(=O)CC#CF

1: C1-C2-C4-C5 36°, 0.0
2: C1-C2-C4-C5 -180°, 3.1

### CC(=O)CC#Cc1ccco1

1: C1-C2-C4-C5 37°, 0.0
2: C1-C2-C4-C5 33°, 0.7
3: C1-C2-C4-C5 175°, 5.3
4: C1-C2-C4-C5 180°, 7.1

### CC(=O)CCC#CC(C)(C)C

1: C1-C2-C4-C5 180°; C2-C4-C5-C6 180°, 0.0
2: C1-C2-C4-C5 175°; C2-C4-C5-C6 179°, 0.1
3: C1-C2-C4-C5 -110°; C2-C4-C5-C6 64°, 1.9
4: C1-C2-C4-C5 -116°; C2-C4-C5-C6 64°, 2.2
5: C1-C2-C4-C5 96°; C2-C4-C5-C6 -179°, 6.9